Conformers, computed (isolated molecules, atoms numbered as in the SMILES, hydrogens last, ±0.4 kJ/mol):

**NN[C@H](CO)[C@@H]1CN[C@H](CS(N)(=O)=O)C1**

conformer	shape	relative energy (kJ/mol)
1	H16-N1-N2-C3 102°; N1-N2-C3-C4 56°; N2-C3-C4-O5 -74°; C3-C4-O5-H22 50°; N2-C3-C6-C7 62°; hydrogen bond N1-H···O14 2.21 Å; hydrogen bond N12-H···N8 2.05 Å	0.00
2	H16-N1-N2-C3 88°; N1-N2-C3-C4 66°; N2-C3-C4-O5 -77°; C3-C4-O5-H22 49°; N2-C3-C6-C7 -62°	9.68
3	H16-N1-N2-C3 -86°; N1-N2-C3-C4 -152°; N2-C3-C4-O5 59°; C3-C4-O5-H22 -174°; N2-C3-C6-C7 -62°; hydrogen bond N2-H···O5 2.22 Å	28.04
4	H16-N1-N2-C3 88°; N1-N2-C3-C4 -156°; N2-C3-C4-O5 59°; C3-C4-O5-H22 -178°; N2-C3-C6-C7 -64°; hydrogen bond N2-H···O5 2.20 Å	29.18
5	H16-N1-N2-C3 -81°; N1-N2-C3-C4 -61°; N2-C3-C4-O5 68°; C3-C4-O5-H22 -43°; N2-C3-C6-C7 -58°	29.45

**NN[C@H](CO)c1cccc(Br)c1OC(F)(F)F**

conformer	shape	relative energy (kJ/mol)
1	H18-N1-N2-C3 -33°; N1-N2-C3-C4 -77°; N2-C3-C4-O5 -47°; C3-C4-O5-H24 37°; N2-C3-C6-C7 52°	0.00
2	H18-N1-N2-C3 -37°; N1-N2-C3-C4 -80°; N2-C3-C4-O5 67°; C3-C4-O5-H24 172°; N2-C3-C6-C7 48°	7.76
3	H18-N1-N2-C3 35°; N1-N2-C3-C4 -75°; N2-C3-C4-O5 -58°; C3-C4-O5-H24 -71°; N2-C3-C6-C7 19°	10.22
4	H18-N1-N2-C3 -34°; N1-N2-C3-C4 -178°; N2-C3-C4-O5 -177°; C3-C4-O5-H24 -174°; N2-C3-C6-C7 57°	12.63
5	H18-N1-N2-C3 63°; N1-N2-C3-C4 -80°; N2-C3-C4-O5 70°; C3-C4-O5-H24 70°; N2-C3-C6-C7 50°; hydrogen bond N1-H···O5 2.14 Å	14.28

**NN[C@H](Cc1cc[nH]n1)[C@H]1Cc2onnc2[C@H](F)CS1**

conformer	shape	relative energy (kJ/mol)
1	H21-N1-N2-C3 147°; N1-N2-C3-C4 58°; N2-C3-C4-C5 55°; C3-C4-C5-C6 97°; N2-C3-C10-C11 -172°	0.00
2	H21-N1-N2-C3 -92°; N1-N2-C3-C4 -154°; N2-C3-C4-C5 -74°; C3-C4-C5-C6 -148°; N2-C3-C10-C11 173°	6.33
3	H21-N1-N2-C3 153°; N1-N2-C3-C4 -73°; N2-C3-C4-C5 157°; C3-C4-C5-C6 -59°; N2-C3-C10-C11 171°	10.37
4	H21-N1-N2-C3 89°; N1-N2-C3-C4 56°; N2-C3-C4-C5 171°; C3-C4-C5-C6 -78°; N2-C3-C10-C11 -54°	10.53
5	H21-N1-N2-C3 96°; N1-N2-C3-C4 -64°; N2-C3-C4-C5 177°; C3-C4-C5-C6 129°; N2-C3-C10-C11 -60°	13.07

**NN[C@H](Cc1cc[nH]n1)[C@@H]1Cc2onnc2[C@@H](F)CS1**

conformer	shape	relative energy (kJ/mol)
1	H21-N1-N2-C3 93°; N1-N2-C3-C4 -58°; N2-C3-C4-C5 -64°; C3-C4-C5-C6 -103°; N2-C3-C10-C11 -55°	0.00
2	H21-N1-N2-C3 152°; N1-N2-C3-C4 53°; N2-C3-C4-C5 57°; C3-C4-C5-C6 104°; N2-C3-C10-C11 -56°	4.87
3	H21-N1-N2-C3 153°; N1-N2-C3-C4 44°; N2-C3-C4-C5 62°; C3-C4-C5-C6 106°; N2-C3-C10-C11 71°	5.26
4	H21-N1-N2-C3 -152°; N1-N2-C3-C4 -57°; N2-C3-C4-C5 -60°; C3-C4-C5-C6 -101°; N2-C3-C10-C11 -55°	7.87
5	H21-N1-N2-C3 85°; N1-N2-C3-C4 -70°; N2-C3-C4-C5 -170°; C3-C4-C5-C6 -80°; N2-C3-C10-C11 57°	12.54

**NN[C@H](Cc1cncc(CCO)c1C=O)c1nn[nH]n1**

conformer	shape	relative energy (kJ/mol)
1	H21-N1-N2-C3 -31°; N1-N2-C3-C4 -79°; N2-C3-C4-C5 -72°; C3-C4-C5-C6 -99°; C8-C9-C10-C11 102°; hydrogen bond N1-H···O15 2.09 Å; hydrogen bond O12-H···N20 2.13 Å	0.00
2	H21-N1-N2-C3 152°; N1-N2-C3-C4 -172°; N2-C3-C4-C5 71°; C3-C4-C5-C6 -92°; C8-C9-C10-C11 -85°; hydrogen bond O12-H···O15 1.97 Å	10.91
3	H21-N1-N2-C3 -32°; N1-N2-C3-C4 -177°; N2-C3-C4-C5 177°; C3-C4-C5-C6 106°; C8-C9-C10-C11 -96°	14.36
4	H21-N1-N2-C3 -31°; N1-N2-C3-C4 -173°; N2-C3-C4-C5 72°; C3-C4-C5-C6 -96°; C8-C9-C10-C11 106°	20.38
5	H21-N1-N2-C3 84°; N1-N2-C3-C4 -173°; N2-C3-C4-C5 67°; C3-C4-C5-C6 97°; C8-C9-C10-C11 12°	24.00

**NN[C@H](Cc1nncs1)[C@H]1CCCNC1**

conformer	shape	relative energy (kJ/mol)
1	H16-N1-N2-C3 -84°; N1-N2-C3-C4 -70°; N2-C3-C4-C5 -66°; C3-C4-C5-N6 -116°; N2-C3-C10-C11 51°; C3 on C10 equatorial	0.00
2	H16-N1-N2-C3 -25°; N1-N2-C3-C4 -84°; N2-C3-C4-C5 67°; C3-C4-C5-N6 63°; N2-C3-C10-C11 -71°; C3 on C10 equatorial	2.50
3	H16-N1-N2-C3 -33°; N1-N2-C3-C4 -169°; N2-C3-C4-C5 -68°; C3-C4-C5-N6 -106°; N2-C3-C10-C11 47°; C3 on C10 equatorial	4.15
4	H16-N1-N2-C3 -82°; N1-N2-C3-C4 -70°; N2-C3-C4-C5 155°; C3-C4-C5-N6 -25°; N2-C3-C10-C11 169°; C3 on C10 equatorial	5.57
5	H16-N1-N2-C3 -77°; N1-N2-C3-C4 -58°; N2-C3-C4-C5 87°; C3-C4-C5-N6 43°; N2-C3-C10-C11 -64°; C3 on C10 equatorial	7.98